Isomers of C2H6SSi (calculated, gas phase, 298.15 K, ±0.14 kcal/mol)

{"isomer": "[SiH3]/C=C/S", "delta_h_relative_to_the_lowest_isomer_listed_kcal_per_mol": 0.0}
{"isomer": "[SiH3]/C=C\\S", "delta_h_relative_to_the_lowest_isomer_listed_kcal_per_mol": 1.4}